Distorted molecules: calculated positions (Å) and forces (eV/Å, ±0.009); atoms in the order of the SMILES, hydrogens last

## CC(C)(C)c1cc(CCl)on1

Energy above the relaxed shape: 1.656 eV

Positions:
C1 -0.020 1.202 -1.707
C2 0.755 0.937 -0.466
C3 0.901 2.198 0.258
C4 2.183 0.520 -0.962
C5 0.055 -0.119 0.343
C6 -1.159 -0.772 0.066
C7 -1.220 -1.700 1.193
C8 -2.197 -2.702 1.556
Cl9 -2.616 -3.821 0.267
O10 -0.123 -1.442 2.042
N11 0.540 -0.484 1.436
H12 -0.132 0.289 -2.362
H13 -1.062 1.599 -1.479
H14 0.324 1.968 -2.368
H15 1.343 3.066 -0.240
H16 1.480 2.149 1.160
H17 -0.188 2.578 0.584
H18 2.039 -0.500 -1.449
H19 2.695 1.181 -1.556
H20 2.814 0.310 -0.061
H21 -1.731 -0.746 -0.817
H22 -3.117 -2.187 1.916
H23 -1.788 -3.280 2.493

Forces:
C1 -3.095 -0.593 -1.389
C2 1.824 0.024 -1.905
C3 -2.735 3.000 2.276
C4 -1.462 -4.343 2.938
C5 -0.986 1.163 -2.542
C6 0.595 -3.199 3.653
C7 1.028 2.870 -2.622
C8 -0.338 -0.871 3.351
Cl9 -0.012 -0.103 -0.150
O10 -3.377 -1.336 -1.797
N11 4.587 1.127 3.121
H12 0.017 0.761 0.771
H13 0.918 -0.788 -0.054
H14 1.026 0.500 -0.086
H15 -0.101 -0.491 -0.756
H16 0.147 -0.530 0.643
H17 2.226 -0.680 -0.509
H18 0.535 1.325 0.197
H19 0.677 1.760 -1.601
H20 -0.430 0.200 -0.687
H21 -0.717 -0.063 -0.494
H22 0.440 -0.572 -0.456
H23 -0.767 0.839 -1.900

Bond to hydrogen, length, relaxed length, force on H away from its neighbour:
C1–H12 1.129 1.091 -1.064
C1–H13 1.138 1.090 -1.126
C1–H14 1.069 1.090 0.742
C3–H15 1.094 1.090 -0.086
C3–H16 1.073 1.088 0.644
C3–H17 1.199 1.090 -2.377
C4–H18 1.139 1.090 -1.338
C4–H19 1.026 1.091 2.399
C4–H20 1.120 1.088 -0.833
C6–H21 1.052 1.074 0.803
C8–H22 1.114 1.085 -0.775
C8–H23 1.174 1.085 -2.196

## C[S@@](=O)[C@H](C=O)/C=C/C=O

Energy above the relaxed shape: 0.274 eV

Positions:
C1 2.670 0.398 1.127
S2 1.057 1.157 0.775
O3 1.236 2.149 -0.292
C4 0.264 -0.333 -0.027
C5 1.087 -0.727 -1.196
O6 1.914 -1.633 -1.216
C7 -1.143 0.073 -0.322
C8 -2.210 -0.518 0.167
C9 -3.543 -0.034 -0.217
O10 -4.569 -0.511 0.210
H11 3.304 1.176 1.563
H12 2.579 -0.405 1.762
H13 3.157 0.144 0.134
H14 0.345 -1.155 0.758
H15 0.950 -0.074 -2.106
H16 -1.252 0.881 -1.018
H17 -2.162 -1.348 0.897
H18 -3.566 0.767 -0.962

Forces:
C1 0.955 2.129 -2.917
S2 0.154 -0.531 0.509
O3 0.176 0.351 -0.333
C4 0.142 -1.084 1.944
C5 0.968 -0.239 -1.690
O6 -1.135 1.018 0.385
C7 1.493 -0.146 -0.534
C8 -0.950 -0.881 1.143
C9 -0.136 -0.456 0.053
O10 -0.115 0.027 0.090
H11 -0.368 -0.036 0.108
H12 -0.260 -1.888 1.327
H13 -0.651 -0.014 1.211
H14 -0.288 0.974 -0.888
H15 0.081 -0.496 0.616
H16 -0.085 0.435 -0.324
H17 -0.048 0.550 -0.582
H18 0.066 0.286 -0.117

Bond to hydrogen, length, relaxed length, force on H away from its neighbour:
C1–H11 1.094 1.087 -0.196
C1–H12 1.028 1.089 2.318
C1–H13 1.135 1.087 -1.336
C4–H14 1.140 1.090 -1.335
C5–H15 1.128 1.101 -0.794
C7–H16 1.072 1.087 0.547
C8–H17 1.106 1.084 -0.799
C9–H18 1.094 1.104 0.288

## Cc1ccc([C@H]2CC[C@H](C(F)(F)F)CC2)cc1

Energy above the relaxed shape: 7.412 eV

Positions:
C1 -0.082 4.209 3.318
C2 -0.183 2.927 2.325
C3 -1.467 2.240 2.383
C4 -1.595 1.123 1.512
C5 -0.391 0.738 0.795
C6 -0.697 -0.549 -0.159
C7 -0.468 -0.264 -1.653
C8 0.708 -0.785 -2.075
C9 1.011 -2.200 -2.091
C10 0.523 -3.077 -3.319
F11 0.726 -4.291 -2.977
F12 1.290 -2.675 -4.380
F13 -0.641 -2.740 -3.546
C14 0.140 -2.785 -0.746
C15 0.043 -1.745 0.277
C16 0.542 1.407 0.854
C17 0.766 2.390 1.696
H18 -1.028 4.659 3.612
H19 0.245 3.954 4.387
H20 0.745 4.759 2.942
H21 -2.239 2.543 3.077
H22 -2.601 0.757 1.540
H23 -1.786 -0.812 -0.066
H24 -1.285 -0.589 -2.204
H25 -0.559 0.866 -1.769
H26 0.981 -0.445 -3.102
H27 1.606 -0.211 -1.589
H28 2.112 -2.617 -1.725
H29 0.634 -3.742 -0.391
H30 -0.966 -3.005 -1.023
H31 0.956 -1.281 0.572
H32 -0.272 -2.044 1.219
H33 1.498 1.097 0.210
H34 1.800 3.052 1.657

Forces:
C1 0.662 -3.122 0.977
C2 -7.087 3.787 7.275
C3 1.529 -1.180 -1.989
C4 0.801 2.719 2.563
C5 -19.327 -12.783 -2.557
C6 -2.165 1.846 0.411
C7 -4.480 4.131 3.186
C8 9.139 2.085 -4.059
C9 0.167 -5.414 4.105
C10 6.300 5.083 3.670
F11 -0.272 -2.821 -0.928
F12 -0.265 -1.233 -0.323
F13 -5.465 -0.120 -1.844
C14 -0.263 -1.923 -2.269
C15 1.751 1.433 0.476
C16 18.568 4.930 -3.604
C17 8.021 4.969 -0.923
H18 -0.015 0.539 -1.249
H19 0.006 -0.526 -1.461
H20 0.065 1.417 -0.329
H21 -0.129 0.164 -0.291
H22 0.002 -1.181 -0.649
H23 0.698 0.719 0.180
H24 -1.640 -0.989 -0.984
H25 0.564 -1.267 -0.063
H26 -0.572 0.046 0.101
H27 -1.442 -1.181 -0.199
H28 -2.480 1.693 -1.524
H29 -0.763 1.150 -0.389
H30 1.776 -0.047 0.028
H31 1.819 -0.336 -0.176
H32 -1.202 -1.090 1.573
H33 -1.890 0.579 1.200
H34 -2.407 -2.078 0.063

Bond to hydrogen, length, relaxed length, force on H away from its neighbour:
C1–H18 1.088 1.088 -0.102
C1–H19 1.147 1.090 -1.243
C1–H20 1.062 1.090 0.901
C3–H21 1.081 1.082 -0.049
C4–H22 1.071 1.084 0.385
C6–H23 1.124 1.093 -0.829
C7–H24 1.038 1.090 2.124
C7–H25 1.140 1.090 -1.295
C8–H26 1.116 1.091 -0.219
C8–H27 1.171 1.089 -1.767
C9–H28 1.233 1.092 -3.240
C14–H29 1.134 1.088 -1.425
C14–H30 1.161 1.094 -1.689
C15–H31 1.066 1.093 1.363
C15–H32 1.037 1.090 2.108
C16–H33 1.194 1.083 -2.312
C17–H34 1.228 1.083 -3.148